## Conformers, computed (isolated molecules, atoms numbered as in the SMILES, hydrogens last, machine-learned potential, ±0.004 eV)

### Cc1cc(NC=O)cc(C(F)(F)CC[Si](C)(C)C)c1OC(F)(F)F

conformer,shape,energy above the lowest (eV)
1,C3-C4-N5-C6 -174°; C4-N5-C6-O7 0°; C8-C9-C10-F11 127°; C9-C10-C13-C14 58°; C10-C13-C14-Si15 -179°,0.000
2,C3-C4-N5-C6 -171°; C4-N5-C6-O7 -1°; C8-C9-C10-F11 128°; C9-C10-C13-C14 61°; C10-C13-C14-Si15 -178°,0.001
3,C3-C4-N5-C6 1°; C4-N5-C6-O7 0°; C8-C9-C10-F11 -9°; C9-C10-C13-C14 -62°; C10-C13-C14-Si15 97°,0.025
4,C3-C4-N5-C6 2°; C4-N5-C6-O7 1°; C8-C9-C10-F11 -32°; C9-C10-C13-C14 61°; C10-C13-C14-Si15 177°,0.029
5,C3-C4-N5-C6 -3°; C4-N5-C6-O7 0°; C8-C9-C10-F11 131°; C9-C10-C13-C14 -179°; C10-C13-C14-Si15 178°,0.044

### Cc1cc(NCNCc2ccncc2)c(C(F)(F)F)nc1CN

conformer,shape,energy above the lowest (eV)
1,C3-C4-N5-C6 26°; C4-N5-C6-N7 58°; N5-C6-N7-C8 50°; C6-N7-C8-C9 65°; N7-C8-C9-C10 47°,0.000
2,C3-C4-N5-C6 26°; C4-N5-C6-N7 57°; N5-C6-N7-C8 50°; C6-N7-C8-C9 65°; N7-C8-C9-C10 48°,0.002
3,C3-C4-N5-C6 29°; C4-N5-C6-N7 56°; N5-C6-N7-C8 54°; C6-N7-C8-C9 179°; N7-C8-C9-C10 144°,0.044
4,C3-C4-N5-C6 14°; C4-N5-C6-N7 -82°; N5-C6-N7-C8 180°; C6-N7-C8-C9 -78°; N7-C8-C9-C10 129°,0.058
5,C3-C4-N5-C6 11°; C4-N5-C6-N7 62°; N5-C6-N7-C8 73°; C6-N7-C8-C9 -84°; N7-C8-C9-C10 144°,0.079

### Cc1cc(NCn2nnc3ccccc32)cnn1

conformer,shape,energy above the lowest (eV)
1,C3-C4-N5-C6 12°; C4-N5-C6-N7 63°; N5-C6-N7-N8 -113°,0.000
2,C3-C4-N5-C6 -13°; C4-N5-C6-N7 -63°; N5-C6-N7-N8 112°,0.001
3,C3-C4-N5-C6 13°; C4-N5-C6-N7 64°; N5-C6-N7-N8 -108°,0.001
4,C3-C4-N5-C6 19°; C4-N5-C6-N7 62°; N5-C6-N7-N8 59°,0.029
5,C3-C4-N5-C6 -149°; C4-N5-C6-N7 66°; N5-C6-N7-N8 68°,0.051

### Cc1cc(NCn2nnnc2F)cc2c1NCCCC2

conformer,shape,energy above the lowest (eV)
1,C3-C4-N5-C6 81°; C4-N5-C6-N7 56°; N5-C6-N7-N8 71°,0.000
2,C3-C4-N5-C6 -148°; C4-N5-C6-N7 58°; N5-C6-N7-N8 65°,0.016
3,C3-C4-N5-C6 33°; C4-N5-C6-N7 58°; N5-C6-N7-N8 64°,0.021
4,C3-C4-N5-C6 -146°; C4-N5-C6-N7 60°; N5-C6-N7-N8 68°,0.027
5,C3-C4-N5-C6 18°; C4-N5-C6-N7 59°; N5-C6-N7-N8 -121°,0.047

### Cc1cc(NN)cc(Cc2nncn2C)c1[N+](=O)[O-]

conformer,shape,energy above the lowest (eV)
1,C3-C4-N5-N6 163°; C4-N5-N6-H25 80°; C7-C8-C9-C10 -48°; C8-C9-C10-N11 96°; C8-C16-N17-O18 124°,0.000
2,C3-C4-N5-N6 162°; C4-N5-N6-H25 81°; C7-C8-C9-C10 57°; C8-C9-C10-N11 -99°; C8-C16-N17-O18 -56°,0.007
3,C3-C4-N5-N6 163°; C4-N5-N6-H25 80°; C7-C8-C9-C10 -51°; C8-C9-C10-N11 100°; C8-C16-N17-O18 -123°,0.011
4,C3-C4-N5-N6 21°; C4-N5-N6-H25 38°; C7-C8-C9-C10 49°; C8-C9-C10-N11 -97°; C8-C16-N17-O18 55°,0.034
5,C3-C4-N5-N6 164°; C4-N5-N6-H25 143°; C7-C8-C9-C10 47°; C8-C9-C10-N11 -113°; C8-C16-N17-O18 58°,0.075

### Cc1cc(NN)ccc1/C=N/O

conformer,shape,energy above the lowest (eV)
1,C3-C4-N5-N6 -159°; C4-N5-N6-H18 35°; C8-C9-C10-N11 -179°; C10-N11-O12-H23 -180°,0.000
2,C3-C4-N5-N6 23°; C4-N5-N6-H18 35°; C8-C9-C10-N11 0°; C10-N11-O12-H23 180°,0.001
3,C3-C4-N5-N6 159°; C4-N5-N6-H18 83°; C8-C9-C10-N11 1°; C10-N11-O12-H23 180°,0.005
4,C3-C4-N5-N6 24°; C4-N5-N6-H18 35°; C8-C9-C10-N11 180°; C10-N11-O12-H23 180°,0.006
5,C3-C4-N5-N6 161°; C4-N5-N6-H18 -92°; C8-C9-C10-N11 -178°; C10-N11-O12-H23 -180°,0.045